**Reaction enthalpies from bond strengths, calculated (gas phase, 298.15 K, bond dissociation enthalpies in kJ/mol, machine-learned potential, ±2 kJ/mol)**

COC(=O)CC(=O)NCS + Cl (hydrogen chloride) -> SCCl + COC(=O)CC(N)=O: ΔH 23.1 kJ/mol
  broken: C-N in COC(=O)CC(=O)NCS 389.7, Cl-H in Cl (hydrogen chloride) 431.1
  formed: C-Cl in SCCl 318.0, N-H in COC(=O)CC(N)=O 479.7